Isomers of C13H25NO2, calculated (gas phase, 298.15 K, ±0.3 kcal/mol)

isomer                                        relative enthalpy (kcal/mol)
CN(C)[C@@H]1CC[C@@H](C(=O)O)C[C@H]1C(C)(C)C   0.0
CN(C)[C@@H]1CC[C@H](C(=O)O)C[C@H]1C(C)(C)C    0.3
CN(C)[C@@H]1CC[C@H](C(=O)O)C[C@@H]1C(C)(C)C   3.2
CN(C)[C@@H]1CC[C@@H](C(=O)O)C[C@@H]1C(C)(C)C  4.0